Calculated bond lengths and angles (isolated molecules, atoms numbered as in the SMILES, hydrogens last):

C=C(/C=C/[S@](C)=O)[C@H]1CO1:

bond: length (Å)
C1=C2: 1.340
C2-C3: 1.458
C3=C4: 1.337
C4-S5: 1.773
S5-C6: 1.800
S5=O7: 1.479
C2-C8: 1.486
C8-C9: 1.467
C9-O10: 1.429
O10-C8: 1.422

angle: value (degrees)
C1-C2-C3: 121.0
C1-C2-C8: 121.0
C3-C2-C8: 118.0
C2-C3-C4: 125.1
C3-C4-S5: 118.9
C4-S5-C6: 96.1
C4-S5-O7: 107.4
C6-S5-O7: 106.8
C2-C8-C9: 121.1
C2-C8-O10: 116.9
C9-C8-O10: 59.3
C8-C9-O10: 58.8
C9-O10-C8: 62.0

C=C(/C=C/[S@](C)=O)[C@@H]1CO1:

bond: length (Å)
C1=C2: 1.340
C2-C3: 1.458
C3=C4: 1.337
C4-S5: 1.773
S5-C6: 1.800
S5=O7: 1.480
C2-C8: 1.486
C8-C9: 1.467
C9-O10: 1.429
O10-C8: 1.422

angle: value (degrees)
C1-C2-C3: 121.1
C1-C2-C8: 121.1
C3-C2-C8: 117.8
C2-C3-C4: 125.0
C3-C4-S5: 119.0
C4-S5-C6: 96.0
C4-S5-O7: 107.3
C6-S5-O7: 106.8
C2-C8-C9: 121.3
C2-C8-O10: 117.0
C9-C8-O10: 59.3
C8-C9-O10: 58.8
C9-O10-C8: 61.9

C=C(/C=C\[S@](C)=O)[C@@H]1CO1:

bond: length (Å)
C1=C2: 1.341
C2-C3: 1.463
C3=C4: 1.340
C4-S5: 1.783
S5-C6: 1.797
S5=O7: 1.483
C2-C8: 1.488
C8-C9: 1.461
C9-O10: 1.432
O10-C8: 1.436

angle: value (degrees)
C1-C2-C3: 119.4
C1-C2-C8: 120.4
C3-C2-C8: 120.2
C2-C3-C4: 129.9
C3-C4-S5: 129.5
C4-S5-C6: 95.6
C4-S5-O7: 104.4
C6-S5-O7: 106.7
C2-C8-C9: 121.3
C2-C8-O10: 115.7
C9-C8-O10: 59.2
C8-C9-O10: 59.5
C9-O10-C8: 61.2

CC(=O)[C@@]1(O/C=N/O)C[C@H](NC(=O)[C@H]2C[C@H](C#N)CCS2)C1:

bond: length (Å)
C1-C2: 1.503
C2=O3: 1.210
C2-C4: 1.523
C4-O5: 1.432
O5-C6: 1.339
C6=N7: 1.271
N7-O8: 1.407
C4-C9: 1.556
C9-C10: 1.547
C10-N11: 1.438
N11-C12: 1.350
C12=O13: 1.218
C12-C14: 1.533
C14-C15: 1.518
C15-C16: 1.535
C16-C17: 1.469
C17#N18: 1.157
C16-C19: 1.535
C19-C20: 1.520
C20-S21: 1.810
C10-C22: 1.553
C22-C4: 1.543
S21-C14: 1.824

angle: value (degrees)
C1-C2-O3: 122.5
C1-C2-C4: 118.2
O3-C2-C4: 119.1
C2-C4-O5: 105.8
C2-C4-C9: 110.5
C2-C4-C22: 114.1
O5-C4-C9: 117.5
O5-C4-C22: 118.4
C9-C4-C22: 90.2
C4-O5-C6: 121.6
O5-C6-N7: 124.2
C6-N7-O8: 110.2
C4-C9-C10: 89.7
C9-C10-N11: 112.9

NCCNC(=O)OCCc1ccccc1:

bond: length (Å)
N1-C2: 1.463
C2-C3: 1.519
C3-N4: 1.445
N4-C5: 1.355
C5=O6: 1.212
C5-O7: 1.353
O7-C8: 1.432
C8-C9: 1.521
C9-C10: 1.503
C10:C11: 1.396
C11:C12: 1.390
C12:C13: 1.392
C13:C14: 1.390
C14:C15: 1.392
C15:C10: 1.394

angle: value (degrees)
N1-C2-C3: 109.2
C2-C3-N4: 111.5
C3-N4-C5: 120.3
N4-C5-O6: 125.7
N4-C5-O7: 110.1
O6-C5-O7: 124.2
C5-O7-C8: 114.7
O7-C8-C9: 111.4
C8-C9-C10: 110.3
C9-C10-C11: 120.0
C9-C10-C15: 121.2
C11-C10-C15: 118.7
C10-C11-C12: 120.7
C11-C12-C13: 120.1